Calculated conformers (gas phase, atoms numbered as in the SMILES, hydrogens last, ±0.1 kcal/mol):

**CO[C@@H]1C[C@@H](NC(=O)c2ccccc2)S[C@@]2(S(N)(=O)=O)CCN[C@H]12**

conformer,shape,ΔE (kcal/mol)
1,C1-O2-C3-C4 -143°; C4-C5-N6-C7 -131°; C5-N6-C7-O8 7°; N6-C7-C9-C10 27°; S15-C16-S17-N18 -46°; O2 on C3 axial; N6 on C5 equatorial; S17 on C16 axial; C21 on C16 equatorial; N23 on C24 equatorial; hydrogen bond N18-H···O2 2.17 Å; hydrogen bond N23-H···O19 2.09 Å,0.00
2,C1-O2-C3-C4 -85°; C4-C5-N6-C7 -137°; C5-N6-C7-O8 7°; N6-C7-C9-C10 -22°; S15-C16-S17-N18 -49°; O2 on C3 axial; N6 on C5 equatorial; S17 on C16 axial; C21 on C16 equatorial; N23 on C24 equatorial; hydrogen bond N18-H···O2 2.27 Å; hydrogen bond N23-H···O19 2.18 Å,0.07
3,C1-O2-C3-C4 -54°; C4-C5-N6-C7 -84°; C5-N6-C7-O8 -4°; N6-C7-C9-C10 163°; S15-C16-S17-N18 68°; O2 on C3 axial; N6 on C5 equatorial; S17 on C16 axial; C21 on C16 equatorial; N23 on C24 equatorial,1.89
4,C1-O2-C3-C4 -64°; C4-C5-N6-C7 -79°; C5-N6-C7-O8 8°; N6-C7-C9-C10 159°; S15-C16-S17-N18 61°,2.28
5,C1-O2-C3-C4 -133°; C4-C5-N6-C7 -155°; C5-N6-C7-O8 5°; N6-C7-C9-C10 157°; S15-C16-S17-N18 65°; O2 on C3 axial; N6 on C5 equatorial; S17 on C16 axial; C21 on C16 equatorial; N23 on C24 equatorial; hydrogen bond N23-H···O20 2.28 Å,2.46

**CO[C@@H]1C[C@@H](NC(=O)c2ccccc2)S[C@]2(S(N)(=O)=O)CCN[C@@H]12**

conformer,shape,ΔE (kcal/mol)
1,C1-O2-C3-C4 -131°; C4-C5-N6-C7 -134°; C5-N6-C7-O8 11°; N6-C7-C9-C10 18°; S15-C16-S17-N18 -172°; O2 on C3 equatorial; N6 on C5 axial; S17 on C16 axial; C21 on C16 equatorial; N23 on C24 equatorial; hydrogen bond N6-H···O20 1.94 Å; hydrogen bond N18-H···N23 2.13 Å,0.00
2,C1-O2-C3-C4 -137°; C4-C5-N6-C7 -140°; C5-N6-C7-O8 9°; N6-C7-C9-C10 22°; S15-C16-S17-N18 -41°; O2 on C3 equatorial; N6 on C5 axial; S17 on C16 axial; C21 on C16 equatorial; N23 on C24 equatorial; hydrogen bond N6-H···O19 1.98 Å,0.65
3,C1-O2-C3-C4 -138°; C4-C5-N6-C7 -139°; C5-N6-C7-O8 9°; N6-C7-C9-C10 -164°; S15-C16-S17-N18 -48°; O2 on C3 equatorial; N6 on C5 axial; S17 on C16 axial; C21 on C16 equatorial; N23 on C24 equatorial; hydrogen bond N6-H···O19 1.97 Å,1.11
4,C1-O2-C3-C4 53°; C4-C5-N6-C7 -128°; C5-N6-C7-O8 8°; N6-C7-C9-C10 -5°; S15-C16-S17-N18 -173°; O2 on C3 equatorial; N6 on C5 axial; S17 on C16 axial; C21 on C16 equatorial; N23 on C24 equatorial; hydrogen bond N6-H···O20 1.90 Å; hydrogen bond N18-H···N23 2.12 Å,2.63
5,C1-O2-C3-C4 60°; C4-C5-N6-C7 -138°; C5-N6-C7-O8 9°; N6-C7-C9-C10 -163°; S15-C16-S17-N18 -39°; O2 on C3 equatorial; N6 on C5 axial; S17 on C16 axial; C21 on C16 equatorial; N23 on C24 equatorial; hydrogen bond N6-H···O19 1.96 Å,3.63